**Bond strengths of C=CC1CC(=O)N([N+](=O)[O-])C1 (computed, isolated molecules, 298.15 K, machine-learned potential, ±2 kJ/mol)**

bond  radicals formed                        bond dissociation enthalpy (kJ/mol)
N-N   C=CC1C[N]C(=O)C1 + O=[N+][O-]          194.3
C-H   C=C[C]1CC(=O)N([N+](=O)[O-])C1 + [H]   351.3
C-H   C=CC1[CH]C(=O)N([N+](=O)[O-])C1 + [H]  398.5
C-H   C=CC1[CH]N([N+](=O)[O-])C(=O)C1 + [H]  401.3
C-C   [CH]=C + O=C1C[CH]CN1[N+](=O)[O-]      416.2
C-H   C=[C]C1CC(=O)N([N+](=O)[O-])C1 + [H]   456.2
C-H   [CH]=CC1CC(=O)N([N+](=O)[O-])C1 + [H]  467.1